Geometry (computed, isolated molecules, Å, at the energy minimum)

C=C[C@H](OC/C=C\C(N)=O)c1cccs1, C11H13NO2S:

28
C=C[C@H](OC/C=C\C(N)=O)c1cccs1
C 1.742 2.769 -2.555
C 2.083 2.061 -1.482
C 1.422 0.784 -1.057
O 0.438 0.442 -2.017
C -0.215 -0.792 -1.738
C -1.479 -0.558 -0.966
C -1.971 -1.271 0.052
C -1.304 -2.446 0.665
N -1.885 -2.869 1.825
O -0.334 -3.017 0.194
C 0.859 0.884 0.335
C 1.005 -0.017 1.352
C 0.246 0.322 2.504
C -0.461 1.479 2.333
S -0.199 2.163 0.787
H 2.261 3.686 -2.795
H 0.945 2.443 -3.206
H 2.882 2.395 -0.830
H 2.178 -0.012 -1.022
H -0.471 -1.221 -2.708
H 0.444 -1.489 -1.225
H -2.045 0.304 -1.300
H -2.908 -0.960 0.496
H -2.553 -2.297 2.305
H -1.414 -3.591 2.337
H 1.608 -0.909 1.261
H 0.228 -0.259 3.414
H -1.103 1.975 3.041

Rotational constants (GHz): 0.840, 0.438, 0.343

C=C[C@H](OC/C=C/C)[S@](C)=O, C8H14O2S:

25
C=C[C@H](OC/C=C/C)[S@](C)=O
C -0.901 2.684 -1.535
C -1.702 2.204 -0.586
C -1.313 1.117 0.351
O -0.047 0.601 0.073
C 0.608 0.066 1.228
C 1.929 -0.472 0.807
C 2.292 -1.741 0.991
C 3.621 -2.306 0.609
S -2.548 -0.274 0.297
C -2.423 -0.598 -1.461
O -3.877 0.336 0.552
H -1.238 3.473 -2.191
H 0.101 2.303 -1.663
H -2.711 2.575 -0.454
H -1.398 1.460 1.389
H -0.001 -0.722 1.679
H 0.727 0.873 1.959
H 2.611 0.228 0.338
H 1.584 -2.420 1.456
H 3.503 -3.137 -0.087
H 4.145 -2.694 1.483
H 4.248 -1.550 0.140
H -3.000 -1.499 -1.656
H -1.375 -0.754 -1.711
H -2.836 0.247 -2.005

Rotational constants (GHz): 1.520, 0.463, 0.406